Tautomers, computed (isolated molecules, 298.15 K, machine-learned potential, ±0.8 kcal/mol)

| tautomer A | tautomer B | ΔH (A to B) (kcal/mol) | ΔG (A to B) (kcal/mol) | B at equilibrium (%) |
| --- | --- | --- | --- | --- |
| CCOC12CCCCC1C(=C(O)OB(O)O)CCS2 | CCOC12CCCCC1C(C(=O)OB(O)O)CCS2 | -28.8 | -27.8 | >99 |